# Enthalpies of isomers (computed, gas phase, 298.15 K)

## C12H16O4 (±0.03 eV)

| isomer | enthalpy above the lowest of these (eV) |
| --- | --- |
| C[C@H](COc1ccccc1)OC(=O)CCO | 0.424 |
| COC(=O)COCOCCc1ccccc1 | 0.963 |
| COC(=O)[C@H](CO)Cc1ccc(OC)cc1 | 0.630 |
| COC(C[C@H]1CO1)(OC)Oc1ccccc1 | 2.443 |
| COCCC(=O)OCc1ccc(OC)cc1 | 1.111 |
| CC(=O)OC[C@H](O)[C@H](O)Cc1ccccc1 | 0.000 |

## C7H9ClO2 (±0.009 eV)

| isomer | enthalpy above the lowest of these (eV) |
| --- | --- |
| O=C(O)C/C=C(\Cl)C1CC1 | 0.000 |
| O=C(O)C/C=C(/Cl)C1CC1 | 0.108 |

## C19H18N2O2 (±0.014 eV)

| isomer | enthalpy above the lowest of these (eV) |
| --- | --- |
| CCc1ccc2cccc(/C(=C/c3c[nH]nc3O)C(C)=O)c2c1 | 0.103 |
| CCc1ccc2cccc(/C(=C\c3c[nH]nc3O)C(C)=O)c2c1 | 0.000 |

## C15H15NOS (±0.03 eV)

| isomer | enthalpy above the lowest of these (eV) |
| --- | --- |
| CSc1cc(Cc2ccccc2)ccc1C(N)=O | 0.000 |
| O=C(NCS)c1cccc(Cc2ccccc2)c1 | 0.110 |
| Nc1ccc([C@H]2CC[C@@H](c3cccs3)C2=O)cc1 | 0.637 |
| C=C[C@H](OC/C=C/c1ccncc1)c1cccs1 | 2.624 |

## C4H7Br (±0.007 eV)

| isomer | enthalpy above the lowest of these (eV) |
| --- | --- |
| CC/C=C\Br | 0.000 |
| CC/C=C/Br | 0.017 |

## C13H17NO4S (±0.013 eV)

| isomer | enthalpy above the lowest of these (eV) |
| --- | --- |
| CC(=O)N[C@H]1CCO[C@H](S(=O)(=O)c2ccccc2)C1 | 0.110 |
| CC(=O)N[C@H]1CCO[C@@H](S(=O)(=O)c2ccccc2)C1 | 0.000 |